Conformers (calculated, isolated molecules, atoms numbered as in the SMILES, hydrogens last, ±0.1 kcal/mol)

**N#CC[C@@](N)(C#N)C(N)=O**

conformer,shape,ΔE (kcal/mol)
1,C2-C3-C4-N5 52°; C3-C4-N5-H13 73°; C3-C4-C8-N9 150°; C4-C8-N9-H15 -3°,0.00
2,C2-C3-C4-N5 -56°; C3-C4-N5-H13 167°; C3-C4-C8-N9 104°; C4-C8-N9-H15 -175°,0.52
3,C2-C3-C4-N5 -53°; C3-C4-N5-H13 67°; C3-C4-C8-N9 157°; C4-C8-N9-H15 -2°,0.68
4,C2-C3-C4-N5 57°; C3-C4-N5-H13 169°; C3-C4-C8-N9 106°; C4-C8-N9-H15 -170°,0.89
5,C2-C3-C4-N5 179°; C3-C4-N5-H13 -74°; C3-C4-C8-N9 -105°; C4-C8-N9-H15 0°,1.38

**C=C(C)C1=CCC[C@@H]1[S@](C)=O**

conformer,shape,ΔE (kcal/mol)
1,C1-C2-C4-C5 -179°; C7-C8-S9-C10 78°,0.00
2,C1-C2-C4-C5 177°; C7-C8-S9-C10 -83°,0.87
3,C1-C2-C4-C5 -168°; C7-C8-S9-C10 174°,1.03
4,C1-C2-C4-C5 37°; C7-C8-S9-C10 -72°,2.26
5,C1-C2-C4-C5 35°; C7-C8-S9-C10 75°,2.75

**Cc1c(B(O)OCCO)n[nH]c1F**

conformer,shape,ΔE (kcal/mol)
1,C2-C3-B4-O5 -179°; C3-B4-O5-H17 0°; C3-B4-O6-C7 -179°; B4-O6-C7-C8 88°; O6-C7-C8-O9 -59°; hydrogen bond O9-H···O5 2.18 Å,0.00
2,C2-C3-B4-O5 -2°; C3-B4-O5-H17 -180°; C3-B4-O6-C7 0°; B4-O6-C7-C8 179°; O6-C7-C8-O9 61°,2.92
3,C2-C3-B4-O5 -6°; C3-B4-O5-H17 165°; C3-B4-O6-C7 165°; B4-O6-C7-C8 83°; O6-C7-C8-O9 -78°; hydrogen bond O5-H···O9 1.87 Å,4.14
4,C2-C3-B4-O5 -175°; C3-B4-O5-H17 -180°; C3-B4-O6-C7 -180°; B4-O6-C7-C8 -179°; O6-C7-C8-O9 -60°,5.89